**Bonds broken and formed (computed, isolated molecules, 298.15 K, bond dissociation enthalpies in kJ/mol, machine-learned potential, ±1.9 kJ/mol)**

CN(C)CSCS + hydrogen chloride, Cl → CN(C)CSC(S)Cl + hydrogen, [H][H]
Broken: C-H in CN(C)CSCS 375, Cl-H in hydrogen chloride, Cl 431
Formed: C-Cl in CN(C)CSC(S)Cl 299, H-H in hydrogen, [H][H] 435
ΔH = 806 - 734 = 72 kJ/mol

NCCC=CCl + chloromethane, CCl → methylamine, CN + ClC=CCCCl
Broken: N-C in NCCC=CCl 362, C-Cl in chloromethane, CCl 350
Formed: N-C in methylamine, CN 352, C-Cl in ClC=CCCCl 356
ΔH = 712 - 708 = 4 kJ/mol

NC(=O)COC(=O)C(N)Cc1ccccc1 + hydrogen chloride, Cl → NCl + NC(=O)COC(=O)CCc1ccccc1
Broken: N-C in NC(=O)COC(=O)C(N)Cc1ccccc1 344, Cl-H in hydrogen chloride, Cl 431
Formed: N-Cl in NCl 256, C-H in NC(=O)COC(=O)CCc1ccccc1 400
ΔH = 775 - 656 = 119 kJ/mol